Deprotonation enthalpy by substituent, calculated (isolated molecules, 298.15 K, from a machine-learned potential, ±2 kJ/mol):

substituent	molecule	product	deprotonation enthalpy (kJ/mol)
cyano	N#CCC(=O)COC(F)(F)F	N#C[CH-]C(=O)COC(F)(F)F	1368
H	CC(=O)COC(F)(F)F	[CH2-]C(=O)COC(F)(F)F	1489
fluoromethyl	O=C(CCF)COC(F)(F)F	O=C([CH-]CF)COC(F)(F)F	1442
methylsulfonyl	CS(=O)(=O)CC(=O)COC(F)(F)F	CS(=O)(=O)[CH-]C(=O)COC(F)(F)F	1384
2-thienyl	O=C(COC(F)(F)F)Cc1cccs1	O=C([CH-]c1cccs1)COC(F)(F)F	1439
amino	NCC(=O)COC(F)(F)F	N[CH-]C(=O)COC(F)(F)F	1475